Tautomeric equilibria, computed (gas phase, 298.15 K, machine-learned potential, ±0.02 eV):

tautomer A: tautomer B; ΔH (A to B) (eV); ΔG (A to B) (eV)
CN(C)c1cc(=N)nc(C=O)[nH]1: CN(C)c1cc(N)nc(C=O)n1; -0.818; -0.860
CN(C)c1cc(=N)[nH]c(C=O)n1: CN(C)c1cc(N)nc(C=O)n1; -0.470; -0.508
OC(=NCc1ccccc1)C(S)CC1CC1: O=C(NCc1ccccc1)C(S)CC1CC1; -0.735; -0.714
OC(NCc1ccccc1)=C(S)CC1CC1: O=C(NCc1ccccc1)C(S)CC1CC1; -1.055; -1.034
OC(NCc1ccccc1)C(S)=CC1CC1: O=C(NCc1ccccc1)C(S)CC1CC1; -1.163; -1.144
OC(NCc1ccccc1)C(=S)CC1CC1: O=C(NCc1ccccc1)C(S)CC1CC1; -1.162; -1.163
O=CCC=C(O)OC(F)(F)F: O=CCCC(=O)OC(F)(F)F; -0.926; -0.930
O=C(CC=CO)OC(F)(F)F: O=CCCC(=O)OC(F)(F)F; -0.427; -0.432
OC=CC=C(O)OC(F)(F)F: O=CCCC(=O)OC(F)(F)F; -1.223; -1.238
O=C1CCC(=N[N+](=O)[O-])O1: O=[N+]([O-])Nc1ccc(O)o1; 0.733; 0.741
O=C1CC=C(N[N+](=O)[O-])O1: O=[N+]([O-])Nc1ccc(O)o1; 0.419; 0.404
O=[N+]([O-])N=C1CC=C(O)O1: O=[N+]([O-])Nc1ccc(O)o1; -0.182; -0.176
C=C(O)C1CCC(Cc2ccccc2)C1: CC(=O)C1CCC(Cc2ccccc2)C1; -0.521; -0.533
CC(O)=C1CCC(Cc2ccccc2)C1: CC(=O)C1CCC(Cc2ccccc2)C1; -0.379; -0.386
CCN=C(O)NCOC: CCNC(=O)NCOC; -0.806; -0.824
CCNC(O)=NCOC: CCNC(=O)NCOC; -0.619; -0.633
C=C(O)OB(O)n1nnc(N)n1: CC(=O)OB(O)n1nnc(N)n1; -1.047; -1.067
CC(=O)OB(O)n1nnc(=N)[nH]1: CC(=O)OB(O)n1nnc(N)n1; -1.210; -1.203
C=C(O)OB(O)n1nnc(=N)[nH]1: CC(=O)OB(O)n1nnc(N)n1; -2.279; -2.274
CC(O)(C#N)C=C(O)O: CC(O)(C#N)CC(=O)O; -1.066; -1.058